**Effects of one substituent (calculated, isolated molecules, 298.15 K, ±2 kJ/mol)**

**Deprotonation enthalpy**

substituent: molecule | product | deprotonation enthalpy (kJ/mol)
nitro: CC(CCc1ccccc1)[N+](=O)[O-] | C[C-](CCc1ccccc1)[N+](=O)[O-] | 1476
formyl: CC(C=O)CCc1ccccc1 | C[C-](C=O)CCc1ccccc1 | 1506
acetyl: CC(=O)C(C)CCc1ccccc1 | CC(=O)[C-](C)CCc1ccccc1 | 1526
carboxy: CC(CCc1ccccc1)C(=O)O | C[C-](CCc1ccccc1)C(=O)O | 1529
methylsulfonyl: CC(CCc1ccccc1)S(C)(=O)=O | C[C-](CCc1ccccc1)S(C)(=O)=O | 1540
methoxycarbonyl: COC(=O)C(C)CCc1ccccc1 | COC(=O)[C-](C)CCc1ccccc1 | 1545
carbamoyl: CC(CCc1ccccc1)C(N)=O | C[C-](CCc1ccccc1)C(N)=O | 1558
cyano: CC(C#N)CCc1ccccc1 | C[C-](C#N)CCc1ccccc1 | 1562

**Proton affinity**

substituent: molecule | product | proton affinity (kJ/mol)
trifluoromethoxy: OCC(Br)OC(F)(F)F | [OH2+]CC(Br)OC(F)(F)F | 745
chloro: OCC(Cl)Br | [OH2+]CC(Cl)Br | 752
mercapto: OCC(S)Br | [OH2+]CC(S)Br | 762
hydroxy: OCC(O)Br | OC(Br)C[OH2+] | 768
4-(trifluoromethyl)phenyl: OCC(Br)c1ccc(C(F)(F)F)cc1 | [OH2+]CC(Br)c1ccc(C(F)(F)F)cc1 | 770
ethyl: CCC(Br)CO | CCC(Br)C[OH2+] | 783
chloromethyl: OCC(Br)CCl | [OH2+]CC(Br)CCl | 784
methoxy: COC(Br)CO | COC(Br)C[OH2+] | 786
propynyl: CC#CC(Br)CO | CC#CC(Br)C[OH2+] | 787
isopropenyl: C=C(C)C(Br)CO | C=C(C)C(Br)C[OH2+] | 787
isopropyl: CC(C)C(Br)CO | CC(C)C(Br)C[OH2+] | 788
cyclobutyl: OCC(Br)C1CCC1 | [OH2+]CC(Br)C1CCC1 | 788
2-thienyl: OCC(Br)c1cccs1 | [OH2+]CC(Br)c1cccs1 | 792
tert-butyl: CC(C)(C)C(Br)CO | CC(C)(C)C(Br)C[OH2+] | 794
propargyl: C#CCC(Br)CO | C#CCC(Br)C[OH2+] | 807
allyl: C=CCC(Br)CO | C=CCC(Br)C[OH2+] | 808
4-aminophenyl: Nc1ccc(C(Br)CO)cc1 | Nc1ccc(C(Br)C[OH2+])cc1 | 808
2-furyl: OCC(Br)c1ccco1 | [OH2+]CC(Br)c1ccco1 | 809
hydroxymethyl: OCC(Br)CO | OCC(Br)C[OH2+] | 828
2-hydroxyethyl: OCCC(Br)CO | OCCC(Br)C[OH2+] | 866